Computed conformers (gas phase, atoms numbered as in the SMILES, hydrogens last, ±0.1 kcal/mol):

COc1ccc(NC(=O)NCCO)cc1:

conformer: shape, ΔE (kcal/mol)
1: C1-O2-C3-C4 0°; C5-C6-N7-C8 -72°; C6-N7-C8-O9 -172°; N7-C8-N10-C11 172°; C8-N10-C11-C12 73°; hydrogen bond O13-H···O9 1.85 Å, 0.00
2: C1-O2-C3-C4 -180°; C5-C6-N7-C8 -69°; C6-N7-C8-O9 -173°; N7-C8-N10-C11 -170°; C8-N10-C11-C12 -73°; hydrogen bond O13-H···O9 1.84 Å, 0.00
3: C1-O2-C3-C4 -180°; C5-C6-N7-C8 -173°; C6-N7-C8-O9 6°; N7-C8-N10-C11 -179°; C8-N10-C11-C12 -70°; hydrogen bond O13-H···O9 1.86 Å, 1.31
4: C1-O2-C3-C4 180°; C5-C6-N7-C8 168°; C6-N7-C8-O9 2°; N7-C8-N10-C11 -169°; C8-N10-C11-C12 80°, 1.46
5: C1-O2-C3-C4 -180°; C5-C6-N7-C8 -22°; C6-N7-C8-O9 8°; N7-C8-N10-C11 -166°; C8-N10-C11-C12 -76°; hydrogen bond O13-H···O9 1.86 Å, 1.52

CC(=O)NCCc1cccc(C(N)=O)c1:

1: C1-C2-N4-C5 -174°; C2-N4-C5-C6 109°; N4-C5-C6-C7 -53°; C5-C6-C7-C8 137°; C10-C11-C12-N13 -154°; hydrogen bond N13-H···O3 2.08 Å, 0.00
2: C1-C2-N4-C5 -172°; C2-N4-C5-C6 64°; N4-C5-C6-C7 50°; C5-C6-C7-C8 86°; C10-C11-C12-N13 167°, 2.86
3: C1-C2-N4-C5 29°; C2-N4-C5-C6 73°; N4-C5-C6-C7 49°; C5-C6-C7-C8 94°; C10-C11-C12-N13 -156°; hydrogen bond N13-H···O3 2.13 Å, 2.90
4: C1-C2-N4-C5 -174°; C2-N4-C5-C6 71°; N4-C5-C6-C7 56°; C5-C6-C7-C8 -102°; C10-C11-C12-N13 -20°, 3.28
5: C1-C2-N4-C5 -174°; C2-N4-C5-C6 73°; N4-C5-C6-C7 57°; C5-C6-C7-C8 -99°; C10-C11-C12-N13 16°, 3.59